Computed electron affinities of radicals (isolated molecules, 298.15 K, machine-learned potential, ±0.5 kcal/mol)

radical: anion, electron affinity (kcal/mol)
NC(=O)[CH]C(O)c1ccccc1: NC(=O)[CH-]C(O)c1ccccc1, 47.7
[CH2]C(=O)OC(=S)CC1CC1: [CH2-]C(=O)OC(=S)CC1CC1, 64.0
CC(C)c1cnc([O])nc1: CC(C)c1cnc([O-])nc1, 70.9
NC(=O)CC([O])c1ccccc1: NC(=O)CC([O-])c1ccccc1, 70.9
[O]B(O)C1C=N1: [O-]B(O)C1C=N1, 73.3
[NH]C(=O)CC(O)c1ccccc1: [NH-]C(=O)CC(O)c1ccccc1, 80.0
[O]P(=O)(O)C1CCCC(Br)C1: O=P([O-])(O)C1CCCC(Br)C1, 103.6